## Interaction energies, calculated (isolated molecules, molecules kept rigid in the shapes that they have in contact, zero with the same shapes far apart, machine-learned potential, ±0.4 kJ/mol)

### [Br-] and CC(C)=O, Br···H

distance (Å): energy (kJ/mol)
2.34: -44.0
2.54: -51.5
2.74: -53.3
2.94: -52.1
3.14: -49.3
3.44: -43.9
3.74: -38.3
4.24: -30.3
4.74: -24.2
5.74: -16.3
6.74: -11.4
8.74: -6.7

### Oc1ccccc1 and FF, O···F

2.27: -0.4
2.47: -5.0
2.67: -6.0
2.87: -5.5
3.07: -4.7
3.37: -3.4
3.67: -2.4
4.17: -1.3
4.67: -0.7
5.67: -0.1
6.67: -0.1
8.67: 0.0

### OCOB(O)O and CNC, H···N

1.41: -21.5
1.61: -48.1
1.81: -53.8
2.01: -50.7
2.21: -44.5
2.51: -34.6
2.81: -26.2
3.31: -16.5
3.81: -10.8
4.81: -5.3
5.81: -2.8
7.81: -1.1